Deprotonation enthalpy by substituent, calculated (gas phase, 298.15 K, ±0.5 kcal/mol)

substituent: molecule | product | deprotonation enthalpy (kcal/mol)
- methylsulfonyl: CCC(O)C(=O)OCS(C)(=O)=O | CCC([O-])C(=O)OCS(C)(=O)=O | 350.4
- hydroxymethyl: CCC(O)C(=O)OCCO | CCC([O-])C(=O)OCCO | 353.6
- bromo: CCC(O)C(=O)OCBr | CCC([O-])C(=O)OCBr | 358.3
- carboxy: CCC(O)C(=O)OCC(=O)O | CCC([O-])C(=O)OCC(=O)O | 361.0
- aminomethyl: CCC(O)C(=O)OCCN | CCC([O-])C(=O)OCCN | 361.6
- phenyl: CCC(O)C(=O)OCc1ccccc1 | CCC([O-])C(=O)OCc1ccccc1 | 364.9
- acetamido: CCC(O)C(=O)OCNC(C)=O | CCC([O-])C(=O)OCNC(C)=O | 365.1
- ethyl: CCCOC(=O)C(O)CC | CCCOC(=O)C([O-])CC | 367.2